**Calculated acidities (gas phase, 298.15 K, ±2 kJ/mol)**

CP(C)CSSCC#N:

ion formed: atom; deprotonation enthalpy (kJ/mol)
CP(C)CSS[CH-]C#N: C; 1431

CP(C)CSSCS(C)(=O)=O:

CP(C)CSS[CH-]S(C)(=O)=O: C; 1432
[CH2-]S(=O)(=O)CSSCP(C)C: C; 1494

CP(C)CSSCc1ccc(N)cc1:

CP(C)CSSCc1ccc([NH-])cc1: N; 1489